## Conformers, computed (gas phase, atoms numbered as in the SMILES, hydrogens last, ±0.4 kJ/mol)

### CC[C@@](C)(Br)C[C@@](C)(CC(C)=O)[C@@]1(C=O)CCSC1

conformer	shape	relative energy (kJ/mol)
1	C1-C2-C3-C4 179°; C2-C3-C6-C7 172°; C3-C6-C7-C8 -71°; C6-C7-C9-C10 -85°; C7-C9-C10-C11 168°	0.0
2	C1-C2-C3-C4 -53°; C2-C3-C6-C7 177°; C3-C6-C7-C8 -73°; C6-C7-C9-C10 -82°; C7-C9-C10-C11 168°	0.7
3	C1-C2-C3-C4 -180°; C2-C3-C6-C7 76°; C3-C6-C7-C8 -41°; C6-C7-C9-C10 -156°; C7-C9-C10-C11 162°	3.9
4	C1-C2-C3-C4 -50°; C2-C3-C6-C7 -32°; C3-C6-C7-C8 58°; C6-C7-C9-C10 -60°; C7-C9-C10-C11 177°	11.6
5	C1-C2-C3-C4 -53°; C2-C3-C6-C7 -45°; C3-C6-C7-C8 -44°; C6-C7-C9-C10 -168°; C7-C9-C10-C11 -158°	12.0

### CC[C@@](C)(Br)C[C@@](C)(CC(C)=O)[C@]1(C=O)CCSC1

conformer	shape	relative energy (kJ/mol)
1	C1-C2-C3-C4 -54°; C2-C3-C6-C7 153°; C3-C6-C7-C8 -169°; C6-C7-C9-C10 -51°; C7-C9-C10-C11 -170°	0.0
2	C1-C2-C3-C4 180°; C2-C3-C6-C7 161°; C3-C6-C7-C8 -169°; C6-C7-C9-C10 -53°; C7-C9-C10-C11 -178°	0.6
3	C1-C2-C3-C4 -54°; C2-C3-C6-C7 169°; C3-C6-C7-C8 -77°; C6-C7-C9-C10 -175°; C7-C9-C10-C11 100°	2.4
4	C1-C2-C3-C4 -54°; C2-C3-C6-C7 175°; C3-C6-C7-C8 -73°; C6-C7-C9-C10 -84°; C7-C9-C10-C11 168°	2.6
5	C1-C2-C3-C4 179°; C2-C3-C6-C7 73°; C3-C6-C7-C8 -37°; C6-C7-C9-C10 179°; C7-C9-C10-C11 85°	4.3

### CC[C@@](C)(Br)C[C@](C)(CC(C)=O)[C@]1(C=O)CCSC1

conformer	shape	relative energy (kJ/mol)
1	C1-C2-C3-C4 179°; C2-C3-C6-C7 166°; C3-C6-C7-C8 48°; C6-C7-C9-C10 -52°; C7-C9-C10-C11 -114°	0.0
2	C1-C2-C3-C4 -47°; C2-C3-C6-C7 -70°; C3-C6-C7-C8 42°; C6-C7-C9-C10 -43°; C7-C9-C10-C11 165°	8.3
3	C1-C2-C3-C4 -49°; C2-C3-C6-C7 -43°; C3-C6-C7-C8 71°; C6-C7-C9-C10 178°; C7-C9-C10-C11 138°	8.6
4	C1-C2-C3-C4 -47°; C2-C3-C6-C7 -70°; C3-C6-C7-C8 36°; C6-C7-C9-C10 -63°; C7-C9-C10-C11 78°	9.0
5	C1-C2-C3-C4 180°; C2-C3-C6-C7 166°; C3-C6-C7-C8 42°; C6-C7-C9-C10 -59°; C7-C9-C10-C11 98°	9.9

### Oc1ccc(C2CC2)cn1

conformer	shape	relative energy (kJ/mol)
1	H11-O1-C2-C3 -180°; C4-C5-C6-C7 -145°	0.0
2	H11-O1-C2-C3 180°; C4-C5-C6-C7 125°	0.5
3	H11-O1-C2-C3 0°; C4-C5-C6-C7 -145°	20.5
4	H11-O1-C2-C3 0°; C4-C5-C6-C7 125°	21.3